Tautomers (calculated, isolated molecules, 298.15 K, from a machine-learned potential, ±0.8 kcal/mol)

tautomer A: tautomer B, ΔH (A to B) (kcal/mol), ΔG (A to B) (kcal/mol)
O=S(=O)(CC1Cc2nncnc2SC1O)N=c1cc[nH]cc1: O=S(=O)(CC1Cc2nncnc2SC1O)Nc1ccncc1, -5.2, -5.0
O=S(=O)(C=CNc1ccccc1)C1CS1: O=S(=O)(CC=Nc1ccccc1)C1CS1, 1.9, 1.8